Vibrations, computed (gas phase, harmonic)

**C=C[C@@H](OC/C=C\COC)OC(C)=O, C10H16O4**

Vibrational wavenumbers, cm⁻¹: 34, 42, 55, 60, 79, 85, 102, 116, 120, 183, 196, 229, 248, 279, 323, 328, 352, 416, 439, 502, 557, 566, 604, 622, 658, 688, 763, 917, 947, 958, 959, 986, 991, 1004, 1014, 1016, 1021, 1036, 1052, 1074, 1090, 1144, 1159, 1176, 1192, 1228, 1260, 1284, 1291, 1314, 1315, 1365, 1376, 1406, 1412, 1444, 1451, 1457, 1480, 1480, 1488, 1500, 1509, 1519, 1537, 1702, 1715, 1786, 2990, 2999, 3062, 3065, 3069, 3072, 3087, 3138, 3140, 3142, 3154, 3160, 3173, 3181, 3182, 3258
Zero-point energy: 661 kJ/mol
Entropy at 298.15 K (vibrations below 60 cm^-1 counted as 60): 541.3 J/(mol K)
Rotational constants (GHz): 0.698, 0.588, 0.418

**CNc1ccc(CNC[C@@](C)(COC)c2conc2Cl)cc1, C16H22ClN3O2**

Vibrational wavenumbers, cm⁻¹: 11, 16, 24, 40, 51, 65, 88, 92, 103, 137, 150, 159, 190, 203, 208, 227, 232, 248, 251, 267, 302, 321, 337, 342, 371, 387, 408, 417, 445, 466, 497, 505, 553, 591, 606, 611, 650, 695, 706, 735, 782, 815, 826, 838, 850, 858, 885, 919, 943, 947, 950, 969, 980, 985, 1008, 1030, 1036, 1074, 1083, 1096, 1128, 1146, 1154, 1155, 1160, 1177, 1179, 1188, 1197, 1201, 1224, 1245, 1248, 1264, 1288, 1299, 1300, 1324, 1346, 1354, 1366, 1387, 1406, 1412, 1432, 1438, 1450, 1469, 1480, 1488, 1497, 1499, 1500, 1509, 1514, 1514, 1515, 1521, 1535, 1539, 1567, 1632, 1633, 1670, 2959, 2983, 2990, 2997, 2999, 3026, 3044, 3044, 3047, 3054, 3084, 3124, 3138, 3143, 3143, 3160, 3170, 3177, 3208, 3288, 3504, 3619
Zero-point energy: 963 kJ/mol
Entropy at 298.15 K (vibrations below 60 cm^-1 counted as 60): 661.0 J/(mol K)
Rotational constants (GHz): 0.422, 0.112, 0.100

**COC(=O)C1([C@@](C)(CC(F)(F)F)[C@H](C=O)C(N)(F)F)CC1, C12H16F5NO3**

Vibrational wavenumbers, cm⁻¹: 36, 55, 62, 66, 73, 89, 110, 115, 137, 153, 170, 184, 193, 203, 225, 262, 263, 284, 295, 305, 328, 344, 368, 374, 386, 391, 398, 422, 455, 495, 512, 523, 546, 556, 591, 617, 672, 723, 756, 774, 792, 826, 835, 867, 891, 895, 911, 941, 959, 986, 996, 1012, 1040, 1046, 1075, 1076, 1096, 1108, 1115, 1138, 1158, 1178, 1185, 1197, 1210, 1217, 1229, 1253, 1270, 1300, 1320, 1342, 1365, 1384, 1395, 1419, 1427, 1439, 1464, 1475, 1482, 1495, 1502, 1509, 1525, 1528, 1654, 1772, 1782, 2984, 3064, 3067, 3090, 3105, 3141, 3151, 3153, 3168, 3172, 3176, 3181, 3262, 3272, 3525, 3621
Zero-point energy: 746 kJ/mol
Entropy at 298.15 K (vibrations below 60 cm^-1 counted as 60): 626.9 J/(mol K)
Rotational constants (GHz): 0.405, 0.286, 0.238

**C=C(CO)CO/C=C\c1ccc(C)cc1, C13H16O2**

Vibrational wavenumbers, cm⁻¹: 10, 15, 27, 34, 75, 90, 121, 136, 223, 245, 259, 281, 325, 347, 363, 404, 415, 441, 467, 515, 570, 618, 647, 703, 721, 727, 771, 790, 838, 842, 855, 856, 934, 942, 965, 974, 985, 994, 995, 1010, 1040, 1061, 1064, 1074, 1123, 1138, 1204, 1206, 1224, 1244, 1260, 1309, 1327, 1336, 1350, 1364, 1391, 1417, 1420, 1436, 1449, 1464, 1495, 1496, 1502, 1507, 1553, 1610, 1662, 1704, 1706, 3029, 3036, 3037, 3102, 3105, 3121, 3125, 3139, 3145, 3165, 3169, 3180, 3183, 3228, 3231, 3833
Zero-point energy: 685 kJ/mol
Entropy at 298.15 K (vibrations below 60 cm^-1 counted as 60): 524.8 J/(mol K)
Rotational constants (GHz): 1.143, 0.294, 0.258

**CN[C@@H]1[C@@H](Cl)[C@@]2(N(Cc3ccccn3)C(C)C)[C@H](F)CCCC[C@H]12, C19H29ClFN3**

Vibrational wavenumbers, cm⁻¹: 37, 44, 49, 76, 78, 104, 122, 124, 129, 148, 152, 176, 180, 192, 218, 219, 236, 256, 265, 268, 282, 312, 316, 335, 362, 363, 391, 406, 410, 412, 444, 458, 488, 498, 517, 526, 576, 606, 636, 638, 718, 754, 760, 765, 784, 812, 834, 845, 857, 873, 905, 910, 921, 929, 943, 947, 954, 967, 984, 995, 1006, 1012, 1012, 1025, 1048, 1065, 1069, 1079, 1084, 1100, 1105, 1116, 1125, 1146, 1149, 1153, 1164, 1173, 1189, 1198, 1209, 1220, 1230, 1240, 1250, 1260, 1263, 1266, 1274, 1291, 1294, 1309, 1328, 1341, 1351, 1353, 1364, 1376, 1380, 1386, 1390, 1394, 1403, 1405, 1417, 1424, 1436, 1455, 1471, 1494, 1495, 1498, 1498, 1500, 1501, 1503, 1506, 1509, 1515, 1518, 1524, 1528, 1620, 1639, 2979, 3024, 3029, 3031, 3035, 3035, 3040, 3050, 3053, 3066, 3070, 3072, 3072, 3074, 3103, 3104, 3105, 3107, 3108, 3115, 3121, 3124, 3151, 3163, 3175, 3182, 3197, 3212, 3490
Zero-point energy: 1216 kJ/mol
Entropy at 298.15 K (vibrations below 60 cm^-1 counted as 60): 659.7 J/(mol K)
Rotational constants (GHz): 0.321, 0.188, 0.166

**CN[C@@H]1[C@@H](Cl)[C@]2(N(Cc3ccccn3)C(C)C)[C@@H]1CCCC[C@@H]2F, C19H29ClFN3**

Vibrational wavenumbers, cm⁻¹: 26, 47, 55, 74, 87, 97, 115, 123, 140, 146, 161, 163, 194, 205, 210, 219, 228, 253, 265, 272, 289, 303, 309, 334, 350, 375, 380, 394, 408, 414, 445, 458, 484, 498, 518, 562, 604, 612, 637, 676, 690, 742, 758, 763, 778, 800, 812, 815, 854, 880, 893, 899, 907, 913, 928, 939, 957, 963, 977, 984, 1008, 1010, 1011, 1024, 1034, 1065, 1067, 1075, 1079, 1110, 1114, 1119, 1123, 1146, 1153, 1158, 1164, 1172, 1176, 1202, 1213, 1219, 1231, 1245, 1251, 1262, 1268, 1278, 1281, 1295, 1304, 1312, 1338, 1357, 1360, 1366, 1371, 1382, 1392, 1398, 1398, 1404, 1404, 1421, 1422, 1428, 1442, 1460, 1467, 1469, 1470, 1488, 1495, 1500, 1500, 1502, 1503, 1513, 1513, 1519, 1522, 1523, 1620, 1639, 2972, 2984, 2987, 3015, 3030, 3034, 3040, 3042, 3043, 3069, 3072, 3077, 3078, 3082, 3091, 3097, 3103, 3111, 3116, 3117, 3122, 3125, 3126, 3133, 3164, 3179, 3194, 3210, 3516
Zero-point energy: 1215 kJ/mol
Entropy at 298.15 K (vibrations below 60 cm^-1 counted as 60): 659.9 J/(mol K)
Rotational constants (GHz): 0.319, 0.177, 0.165